# Conformers of O=Cc1nccc(C(=O)O)n1, computed (gas phase, atoms numbered as in the SMILES, hydrogens last, machine-learned potential, ±0.4 kJ/mol)

conformer: shape, energy above the lowest (kJ/mol)
1: O1-C2-C3-N4 -180°; C6-C7-C8-O9 0°; C7-C8-O10-H15 0°; hydrogen bond O10-H···N11 2.01 Å, 0.0
2: O1-C2-C3-N4 -1°; C6-C7-C8-O9 0°; C7-C8-O10-H15 0°; hydrogen bond O10-H···N11 2.03 Å, 5.5
3: O1-C2-C3-N4 0°; C6-C7-C8-O9 1°; C7-C8-O10-H15 -180°, 14.4
4: O1-C2-C3-N4 -1°; C6-C7-C8-O9 -180°; C7-C8-O10-H15 180°, 19.3